**Geometry, calculated (gas phase, Å, at the energy minimum)**

36
C11H21NO3
C 1.417 2.886 -0.295
H 3.177 1.647 0.031
H -0.136 -4.059 1.730
H -0.086 0.551 1.395
H -0.092 3.021 1.227
H -1.041 -3.816 0.246
H 1.914 3.808 0.009
C -0.070 -2.027 1.019
O 1.447 0.520 -2.295
H -0.224 1.373 -2.091
C 2.132 1.701 0.338
C -0.829 -1.502 -1.315
H 0.153 -1.797 -1.682
O 2.660 -1.017 -1.388
H 1.915 -0.402 0.689
C -0.785 -3.362 1.201
H 0.914 -2.230 0.591
H -1.698 -3.259 1.784
H -1.463 -2.387 -1.364
H -1.760 1.660 0.220
H 1.485 2.835 -1.382
H -1.248 -0.756 -1.984
H -2.759 -1.766 0.584
O -1.047 1.590 -1.640
N 1.872 -0.089 -1.318
C -0.060 0.377 0.309
C -0.779 1.623 -0.251
C -0.790 -0.989 0.130
C -0.040 2.903 0.140
H -2.778 -0.134 -0.052
C 1.458 0.354 0.062
H -0.572 3.742 -0.307
H 0.101 -1.586 2.007
C -2.235 -0.813 0.603
H 2.126 1.821 1.424
H -2.278 -0.422 1.623

Structure: CCC(C)(C)[C@@H]1[C@H](O)CCC[C@@H]1[N+](=O)[O-]

36
C11H21NO3
H 0.612 2.871 -1.649
H -3.187 1.773 -1.741
O 2.364 -0.056 0.940
H 2.116 0.007 -1.583
C -0.019 0.043 0.277
C -2.339 1.649 -1.069
H -2.681 1.036 -0.237
C 0.785 -0.378 2.652
H 1.284 0.856 -2.882
C -1.182 0.999 -1.817
H -0.365 -3.292 1.221
O -0.952 -2.486 -1.824
H -0.963 0.359 0.730
H -2.077 2.636 -0.689
N -1.223 -1.872 -0.802
H 0.518 -2.392 3.383
H 2.668 0.543 0.257
C 0.655 2.269 -0.741
H -1.316 -1.926 1.799
C 1.139 0.196 -2.025
C 0.154 0.852 -1.050
H 1.566 -0.106 3.360
C -0.091 -1.480 0.108
O -2.355 -1.570 -0.452
H 0.760 -0.753 -2.403
H 1.691 2.283 -0.397
H 0.801 -1.857 -0.385
C 1.055 0.345 1.344
H -1.504 0.033 -2.205
H 1.047 1.418 1.541
C 0.737 -1.883 2.444
C -0.335 -2.220 1.421
H 0.049 2.765 0.018
H -0.169 -0.028 3.055
H -0.954 1.602 -2.701
H 1.711 -2.234 2.101

Structure: CCC(C)(C)[C@@H]1[C@H](O)CCC[C@H]1[N+](=O)[O-]

16
C7H6O2S
H 3.252 -1.398 1.263
H -2.946 -1.092 0.965
H -0.740 -1.704 1.525
O -3.445 0.366 -0.330
C -2.629 -0.301 0.263
C 0.716 0.962 -0.861
O 1.301 1.877 -1.680
C 1.578 0.147 -0.126
C -1.165 -0.139 0.121
S 2.082 -1.880 1.693
H 2.644 0.283 -0.244
C -0.323 -0.959 0.859
C -0.657 0.828 -0.745
H -1.343 1.450 -1.305
C 1.061 -0.814 0.734
H 0.615 2.376 -2.131

Structure: O=Cc1cc(O)cc(S)c1

19
C6H9NO3
O 1.071 -0.198 2.118
C 0.689 0.317 0.907
H 1.647 -1.303 4.113
H -1.288 2.695 -1.697
H -0.175 -1.417 0.043
H 1.474 -1.118 -0.447
C 0.008 0.125 -1.458
O 0.519 1.501 0.851
N 1.300 -1.589 2.096
C -1.406 0.632 -1.249
H 0.660 0.960 -1.709
H -2.891 1.980 -1.985
C 0.520 -0.633 -0.249
H 1.803 -3.033 3.376
C -1.821 1.820 -2.070
H -1.538 1.685 -3.114
H -0.016 -0.537 -2.328
C 1.599 -1.979 3.267
O -2.156 0.093 -0.465

Structure: C=NOC(=O)CCC(C)=O

30
C13H14F2O
C 0.108 -1.273 -1.406
H 3.847 -0.870 2.849
C -3.321 0.114 -1.174
O 1.413 -1.118 0.551
C -1.950 2.522 -1.237
F 2.355 1.431 -0.073
C 2.640 -0.626 1.038
H -0.189 1.349 -0.879
H 2.466 -2.568 3.916
H 1.713 1.201 1.797
H -3.861 3.433 -1.604
H 3.451 -0.835 0.331
H 1.295 -2.531 2.479
C -1.204 -1.174 -0.690
C -4.012 1.301 -1.397
C 2.536 0.887 1.157
C 2.192 -2.162 2.954
C -3.328 2.510 -1.428
H -5.082 1.279 -1.550
C 1.296 -1.208 -0.813
H -1.843 -2.012 -0.974
C 2.949 -1.238 2.371
C -1.262 1.335 -1.015
H -1.032 -1.256 0.384
F 3.699 1.386 1.648
C -1.942 0.116 -0.977
H 2.230 -1.252 -1.359
H 0.104 -1.374 -2.482
H -1.408 3.457 -1.265
H -3.859 -0.825 -1.153

Structure: C=C[C@@H](O/C=C\Cc1ccccc1)C(F)F